# Conformers of COc1ccccc1OC(=O)[C@H]1CC[C@H](C(C)=O)NC1, calculated (isolated molecules, atoms numbered as in the SMILES, hydrogens last, ±0.4 kJ/mol)

conformer: shape | energy above the lowest (kJ/mol)
1: C1-O2-C3-C4 5°; C7-C8-O9-C10 -112°; C8-O9-C10-O11 9°; O9-C10-C12-C13 72°; C14-C15-C16-C17 -91°; C10 on C12 equatorial; C16 on C15 equatorial | 0.00
2: C1-O2-C3-C4 -5°; C7-C8-O9-C10 113°; C8-O9-C10-O11 -10°; O9-C10-C12-C13 166°; C14-C15-C16-C17 -90°; C10 on C12 equatorial; C16 on C15 equatorial | 0.58
3: C1-O2-C3-C4 -5°; C7-C8-O9-C10 112°; C8-O9-C10-O11 -10°; O9-C10-C12-C13 159°; C14-C15-C16-C17 -92°; C10 on C12 equatorial; C16 on C15 equatorial | 0.73
4: C1-O2-C3-C4 6°; C7-C8-O9-C10 -112°; C8-O9-C10-O11 8°; O9-C10-C12-C13 -58°; C14-C15-C16-C17 42°; C10 on C12 equatorial; C16 on C15 equatorial | 1.35
5: C1-O2-C3-C4 -5°; C7-C8-O9-C10 109°; C8-O9-C10-O11 -6°; O9-C10-C12-C13 61°; C14-C15-C16-C17 -163°; C10 on C12 equatorial; C16 on C15 equatorial | 4.81